# Geometry, computed (isolated molecules, Å, at the energy minimum)

24
C7H15NS
H 0.58 0.09 -4.80
C 0.34 0.05 0.15
H -1.10 0.07 -2.85
H 0.68 1.10 0.15
H 0.65 -0.36 3.54
C -1.35 0.57 1.91
H -2.15 0.45 1.18
H 1.72 1.44 -4.80
H 1.22 -0.56 -0.10
C -0.17 -0.32 1.54
H -1.05 1.62 1.93
N -0.68 -0.13 -0.87
H -0.96 -2.07 2.54
C 0.97 -0.11 2.53
H 1.83 -0.73 2.29
H 0.00 1.75 -4.49
H -1.73 0.30 2.90
C -0.59 -1.79 1.56
H -1.38 -1.96 0.83
H 0.25 -2.44 1.31
C 0.82 1.05 -4.34
S 1.18 0.85 -2.59
H 1.30 0.94 2.53
C -0.37 0.19 -2.06
SMILES: CS/C=N\CC(C)(C)C

15
C4H7F2NS
C -0.09 -1.22 -1.93
N -0.34 -0.05 0.16
H -0.68 -2.14 -0.12
H 0.94 3.20 1.95
H 0.30 -1.33 1.67
C -0.82 -1.17 -0.61
H -0.53 2.50 1.23
H -0.11 -0.28 -2.47
H 1.03 2.30 0.41
S 0.86 0.89 2.34
C 0.20 -0.31 1.27
F -0.63 -2.19 -2.72
H -1.88 -1.03 -0.84
C 0.54 2.37 1.38
F 1.21 -1.55 -1.72
SMILES: CS/C=N/CC(F)F

16
C5H8N2S
C -1.08 -1.89 0.21
S 1.22 2.25 -0.86
N -0.24 0.39 0.37
N -0.18 -2.27 -2.21
H -1.95 -2.52 0.37
H 1.77 1.90 1.45
H -1.89 -0.31 1.40
H -2.18 -0.11 -0.33
C -1.44 -0.42 0.42
C 2.27 1.73 0.50
C -0.57 -2.12 -1.14
H -0.32 -2.18 0.93
H 3.18 2.32 0.43
H -0.93 1.35 -1.35
C -0.15 1.21 -0.60
H 2.50 0.67 0.40
SMILES: CS/C=N/CCC#N